**Enthalpies of isomers (calculated, gas phase, 298.15 K, machine-learned potential, ±0.4 kcal/mol)**

**C17H29NO2S2**

isomer                                            ΔH relative to the lowest isomer listed (kcal/mol)
C[C@@H](CC(C)(C)C)N1CC[C@H](SCc2cc(O)c(CO)s2)C1   3.3
C[C@@H](CC(C)(C)C)N1CC[C@@H](SCc2cc(O)c(CO)s2)C1  0.0

**C5H2BrF3S**

isomer               ΔH relative to the lowest isomer listed (kcal/mol)
FC(F)(F)c1ccc(Br)s1  2.5
FC(F)(F)c1cscc1Br    0.0